Bonds broken and formed (computed, isolated molecules, 298.15 K, bond dissociation enthalpies in kcal/mol, ±0.5 kcal/mol)

CC#CCC(N)(C#N)CCl + C → CC#CCC + N#CC(N)CCl: ΔH 6.5 kcal/mol
  broken: C-C in CC#CCC(N)(C#N)CCl 61.9, C-H in C 104.7
  formed: C-C in CC#CCC 78.3, C-H in N#CC(N)CCl 81.8